# Conformers (calculated, gas phase, atoms numbered as in the SMILES, hydrogens last, machine-learned potential, ±0.1 kcal/mol)

## O=C(/C=C(\O)Cl)CC1CC1

conformer: shape | relative energy (kcal/mol)
- 1: O1-C2-C3-C4 1°; C3-C4-O5-H12 0°; O1-C2-C7-C8 -99°; C2-C7-C8-C9 78°; hydrogen bond O5-H···O1 1.57 Å | 0.00
- 2: O1-C2-C3-C4 0°; C3-C4-O5-H12 0°; O1-C2-C7-C8 11°; C2-C7-C8-C9 88°; hydrogen bond O5-H···O1 1.59 Å | 0.08

19
O=C(/C=C(\O)Cl)CC1CC1 conformer 1, 0.00 kcal/mol
O 1.3573 1.4087 -0.4677
C 0.5319 0.5568 -0.8355
C 0.9103 -0.5464 -1.6862
C 2.2105 -0.6474 -2.0676
O 3.1497 0.1910 -1.7238
Cl 2.7523 -1.9292 -3.0689
C -0.8895 0.6268 -0.3466
C -1.0879 -0.3443 0.7959
C -0.5815 0.0364 2.1561
C -2.0616 -0.0023 1.8854
H 0.1889 -1.2762 -2.0111
H 2.6712 0.8721 -1.1486
H -1.5768 0.3966 -1.1625
H -1.0745 1.6442 -0.0045
H -1.0113 -1.3899 0.5294
H -0.1120 1.0047 2.2494
H -0.1593 -0.7377 2.7774
H -2.5818 0.9408 1.8083
H -2.6359 -0.8049 2.3211

19
O=C(/C=C(\O)Cl)CC1CC1 conformer 2, 0.08 kcal/mol
O -0.5376 1.1101 1.1851
C -0.1387 0.9803 0.0194
C -0.4397 1.9613 -0.9993
C -1.1715 3.0499 -0.6505
O -1.6352 3.2809 0.5495
Cl -1.5688 4.2651 -1.7929
C 0.7082 -0.2035 -0.3791
C 0.7824 -1.2736 0.6688
C -0.2715 -2.3396 0.6899
C 1.1289 -2.6721 0.2482
H -0.0923 1.8403 -2.0109
H -1.3221 2.4895 1.0904
H 0.3119 -0.6090 -1.3140
H 1.7028 0.1859 -0.6207
H 1.1499 -0.9478 1.6306
H -0.6027 -2.7074 1.6482
H -1.0393 -2.2937 -0.0690
H 1.7401 -3.2650 0.9105
H 1.2951 -2.8516 -0.8041

## C[C@@H](c1ccccc1)[S@](C)=O

- 1: C1-C2-C3-C4 58°; C1-C2-S9-C10 171° | 0.00
- 2: C1-C2-C3-C4 -165°; C1-C2-S9-C10 -80° | 1.06
- 3: C1-C2-C3-C4 59°; C1-C2-S9-C10 68° | 1.80

## O=C/C=C/C=C\c1ccc(Cl)cc1

- 1: O1-C2-C3-C4 180°; C3-C4-C5-C6 -180°; C5-C6-C7-C8 -89° | 0.00
- 2: O1-C2-C3-C4 -2°; C3-C4-C5-C6 -175°; C5-C6-C7-C8 38° | 0.01
- 3: O1-C2-C3-C4 179°; C3-C4-C5-C6 34°; C5-C6-C7-C8 45° | 2.42
- 4: O1-C2-C3-C4 3°; C3-C4-C5-C6 37°; C5-C6-C7-C8 45° | 4.09

## O=C/C=C\C=C/c1ccc(Cl)cc1

- 1: O1-C2-C3-C4 -180°; C3-C4-C5-C6 -171°; C5-C6-C7-C8 40° | 0.00
- 2: O1-C2-C3-C4 -1°; C3-C4-C5-C6 -180°; C5-C6-C7-C8 91° | 2.24
- 3: O1-C2-C3-C4 173°; C3-C4-C5-C6 -52°; C5-C6-C7-C8 144° | 3.07

## O=C/C=C\C=C\c1ccc(Cl)cc1

- 1: O1-C2-C3-C4 0°; C3-C4-C5-C6 180°; C5-C6-C7-C8 0° | 0.00
- 2: O1-C2-C3-C4 -169°; C3-C4-C5-C6 40°; C5-C6-C7-C8 8° | 3.47

## N=C(CB(O)O)OCCCO

- 1: N1-C2-C3-B4 -3°; C2-C3-B4-O5 -177°; C3-B4-O5-H15 -179°; C3-B4-O6-H16 -1°; N1-C2-O7-C8 0°; hydrogen bond O6-H···N1 1.85 Å | 0.00
- 2: N1-C2-C3-B4 122°; C2-C3-B4-O5 -148°; C3-B4-O5-H15 -178°; C3-B4-O6-H16 -1°; N1-C2-O7-C8 1° | 0.36
- 3: N1-C2-C3-B4 123°; C2-C3-B4-O5 33°; C3-B4-O5-H15 -1°; C3-B4-O6-H16 -178°; N1-C2-O7-C8 1° | 1.83
- 4: N1-C2-C3-B4 121°; C2-C3-B4-O5 34°; C3-B4-O5-H15 -1°; C3-B4-O6-H16 3°; N1-C2-O7-C8 1° | 3.79